Reaction energies, computed (gas phase, 298.15 K, from a machine-learned potential, ±0.04 eV)

reaction: type | ΔH (eV)
- O=NOc1ccc(S)cc1 + nitric acid, O[N+](=O)[O-] = O=NOc1ccc(S)c([N+](=O)[O-])c1 + water, O: nitration of the aromatic ring with nitric acid | -1.139
- O=NOc1ccc(S)cc1 + chlorine, ClCl = O=NOc1ccc(S)c(Cl)c1 + hydrogen chloride, Cl: chlorination of the aromatic ring | -1.249
- O=NOc1ccc(S)cc1 + chlorine, ClCl = O=NOc1ccc(S)cc1Cl + hydrogen chloride, Cl: chlorination of the aromatic ring | -1.171
- O=NOc1ccc(S)cc1 + water, O = Oc1ccc(S)cc1 + O=NO: hydrolysis of the nitrite | 0.058
- OCc1cccc(OCCc2ccccc2)c1 + chlorine, ClCl = OC(Cl)c1cccc(OCCc2ccccc2)c1 + hydrogen chloride, Cl: chlorination of a saturated carbon | -1.411
- OCc1cccc(OCCc2ccccc2)c1 + chlorine, ClCl = OCc1cccc(OC(Cl)Cc2ccccc2)c1 + hydrogen chloride, Cl: chlorination of a saturated carbon | -1.370
- OCc1cccc(OCCc2ccccc2)c1 + chlorine, ClCl = OCc1cccc(OCCc2ccc(Cl)cc2)c1 + hydrogen chloride, Cl: chlorination of the aromatic ring | -1.233
- OCc1cccc(OCCc2ccccc2)c1 + methane, C = CCOc1cccc(CO)c1 + toluene, Cc1ccccc1: exchange of groups with methane | 0.136